Reaction energies, calculated (gas phase, 298.15 K, ±0.6 kcal/mol)

reaction: type; heat of reaction (kcal/mol); Gibbs energy of reaction (kcal/mol)
- CCC1COC(=O)C1O = CCC1=CC(=O)OC1 + O: loss of water; 3.4; -8.2
- CCC1COC(=O)C1O + ClCl = O=C1OCC(CCCl)C1O + Cl: chlorination of a saturated carbon; -28.3; -27.7
- CCC1COC(=O)C1O + ClCl = CCC1COC(=O)C1(O)Cl + Cl: chlorination of a saturated carbon; -32.5; -31.4
- CCC1COC(=O)C1O + C = CC + CC1COC(=O)C1O: exchange of groups with methane; 2.6; 1.8
- CCC1COC(=O)C1O = CCC1COC(=O)C1=O + [H][H]: loss of hydrogen from the alcohol; 23.6; 14.5
- CN(C)C1CCOC1=O + ClCl = CN(C)C1CC(Cl)OC1=O + Cl: chlorination of a saturated carbon; -31.6; -31.0
- CN(C)C1CCOC1=O + ClCl = CN(C)C1C(=O)OCC1Cl + Cl: chlorination of a saturated carbon; -28.3; -27.9
- COCC1COC(=O)C1 + ClCl = O=C1CC(COCCl)CO1 + Cl: chlorination of a saturated carbon; -31.8; -31.1
- COCC1COC(=O)C1 + ClCl = COCC1(Cl)COC(=O)C1 + Cl: chlorination of a saturated carbon; -30.2; -29.5
- COCC1COC(=O)C1 + C = CC1COC(=O)C1 + COC: exchange of groups with methane; 5.8; 4.4
- CS(=O)C1COC(=O)C1 + ClCl = CS(=O)C1(Cl)COC(=O)C1 + Cl: chlorination of a saturated carbon; -28.5; -28.2
- CS(=O)C1COC(=O)C1 + ClCl = CS(=O)C1CC(=O)OC1Cl + Cl: chlorination of a saturated carbon; -29.9; -29.5
- CSC1CCOC1=O + ClCl = CSC1C(=O)OCC1Cl + Cl: chlorination of a saturated carbon; -27.9; -27.4
- CSC1CCOC1=O + OO = CS(=O)C1CCOC1=O + O: oxidation of the sulfur atom with hydrogen peroxide; -51.7; -50.0
- CSC1CCOC1=O + ClCl = CSC1CC(Cl)OC1=O + Cl: chlorination of a saturated carbon; -30.1; -29.6
- CSC1COC(=O)C1N + ClCl = CSC1C(Cl)OC(=O)C1N + Cl: chlorination of a saturated carbon; -29.9; -28.5
- CSC1COC(=O)C1N + ClCl = CSC1COC(=O)C1(N)Cl + Cl: chlorination of a saturated carbon; -32.4; -31.3
- CSC1COC(=O)C1N + OO = CS(=O)C1COC(=O)C1N + O: oxidation of the sulfur atom with hydrogen peroxide; -52.6; -50.8
- N#CC1C(=O)OCC1F + O = NC(=O)C1C(=O)OCC1F: addition of water to the C≡N bond; -25.8; -14.2
- N#CC1C(=O)OCC1F + C = C#N + CC1C(=O)OCC1F: exchange of groups with methane; 1.3; 1.1
- N#CC1C(=O)OCC1F + ClCl = N#CC1C(=O)OCC1(F)Cl + Cl: chlorination of a saturated carbon; -27.1; -26.3
- N#CC1C(=O)OCC1F + ClCl = N#CC1C(=O)OC(Cl)C1F + Cl: chlorination of a saturated carbon; -28.3; -27.6
- N#CC1CCOC1=O + ClCl = N#CC1(Cl)CCOC1=O + Cl: chlorination of a saturated carbon; -22.8; -22.1
- N#CC1CCOC1=O + O = NC(=O)C1CCOC1=O: addition of water to the C≡N bond; -24.8; -13.1
- N#CC1CCOC1=O + ClCl = N#CC1C(=O)OCC1Cl + Cl: chlorination of a saturated carbon; -26.6; -26.1
- N#CC1CCOC1=O + C = C#N + CC1CCOC1=O: exchange of groups with methane; 3.1; 2.8
- N#CC1COC(=O)C1 + O = NC(=O)C1COC(=O)C1: addition of water to the C≡N bond; -19.9; -8.9
- N#CC1COC(=O)C1 + C = C#N + CC1COC(=O)C1: exchange of groups with methane; 5.4; 5.2
- N#CC1COC(=O)C1 + ClCl = N#CC1COC(=O)C1Cl + Cl: chlorination of a saturated carbon; -23.4; -23.0
- N#CC1COC(=O)C1 + ClCl = N#CC1CC(=O)OC1Cl + Cl: chlorination of a saturated carbon; -29.3; -28.7
- N#CCC1COC(=O)C1 + C = C#N + CCC1COC(=O)C1: exchange of groups with methane; 8.4; 8.0
- N#CCC1COC(=O)C1 + C = CC#N + CC1COC(=O)C1: exchange of groups with methane; 0.4; -0.8
- N#CCC1COC(=O)C1 + O = NC(=O)CC1COC(=O)C1: addition of water to the C≡N bond; -19.0; -8.1
- N#CCC1COC(=O)C1 + ClCl = N#CCC1(Cl)COC(=O)C1 + Cl: chlorination of a saturated carbon; -28.7; -27.8
- N#CCC1COC(=O)C1 + ClCl = N#CCC1COC(=O)C1Cl + Cl: chlorination of a saturated carbon; -25.2; -24.6
- NC(=O)C1COC(=O)C1 + ClCl = NC(=O)C1(Cl)COC(=O)C1 + Cl: chlorination of a saturated carbon; -29.5; -28.3
- NC(=O)C1COC(=O)C1 + C = CC1COC(=O)C1 + NC=O: exchange of groups with methane; 7.1; 5.1
- NC(=O)C1COC(=O)C1 + ClCl = NC(=O)C1COC(=O)C1Cl + Cl: chlorination of a saturated carbon; -25.9; -25.0
- NC(=O)C1COC(=O)C1 + O = N + O=C1CC(C(=O)O)CO1: hydrolysis of the C(=O)-N bond; 1.7; 2.0
- NC1COC(=O)C1 + ClCl = NC1CC(=O)OC1Cl + Cl: chlorination of a saturated carbon; -32.2; -31.4
- NC1COC(=O)C1 + ClCl = NC1(Cl)COC(=O)C1 + Cl: chlorination of a saturated carbon; -34.1; -33.3